## Enthalpies of isomers, calculated (isolated molecules, 298.15 K, ±1.9 kJ/mol)

### C14H23F2N5S

isomer,ΔH relative to the lowest isomer listed (kJ/mol)
CC/C(Nc1nnns1)=C(\C[C@H]1CCCC[C@H]1CN)C(F)F,21
CC/C(Nc1nnns1)=C(\C[C@H]1CCCC[C@@H]1CN)C(F)F,21
CC/C(Nc1nnns1)=C(/C[C@H]1CCCC[C@@H]1CN)C(F)F,17
CC/C(Nc1nnns1)=C(/C[C@H]1CCCC[C@H]1CN)C(F)F,0

### C8H9F3O3

isomer,ΔH relative to the lowest isomer listed (kJ/mol)
C=C(C)[C@H]1COC(=O)[C@H]1OC(F)(F)F,9
C=CC[C@H]1C(=O)OC[C@@H]1OC(F)(F)F,0